Acidities (calculated, gas phase, 298.15 K, machine-learned potential, ±0.02 eV)

**CC(=O)OCOc1cccc(S(C)(=O)=O)c1**

| ion formed | atom | deprotonation enthalpy (eV) |
| --- | --- | --- |
| [CH2-]C(=O)OCOc1cccc(S(C)(=O)=O)c1 | C | 15.306 |
| [CH2-]S(=O)(=O)c1cccc(OCOC(C)=O)c1 | C | 15.642 |

**CC(=O)C1CCCC1C1CC1**

| ion formed | atom | deprotonation enthalpy (eV) |
| --- | --- | --- |
| [CH2-]C(=O)C1CCCC1C1CC1 | C | 15.797 |
| CC(=O)[C-]1CCCC1C1CC1 | C | 15.915 |